Calculated positions (Å), a relaxed molecule. Atoms in the order of the SMILES, hydrogens last

N/C=C\COO:

atom x y z
N1 -0.68 -0.44 -1.44
C2 -0.26 0.81 -0.96
C3 0.16 1.07 0.29
C4 0.22 0.12 1.44
O5 0.00 -1.24 1.09
O6 1.16 -1.67 0.33
H7 -1.18 -0.38 -2.31
H8 -1.19 -0.99 -0.76
H9 -0.19 1.58 -1.71
H10 0.52 2.08 0.48
H11 1.17 0.21 1.96
H12 -0.58 0.32 2.16
H13 0.86 -1.47 -0.57

Double bond: C2=C3